Calculated effects of one substituent (isolated molecules, 298.15 K, ±2 kJ/mol):

**Addition of methanol to the carbonyl group with CO**

substituent: molecule; product; reaction enthalpy (kJ/mol)
H: CCC(=O)CO; CCC(O)(CO)OC; -39.3
mercapto: CCC(=O)C(O)S; CCC(O)(OC)C(O)S; -27.0
trifluoromethoxy: CCC(=O)C(O)OC(F)(F)F; CCC(O)(OC)C(O)OC(F)(F)F; -41.7
4-aminophenyl: CCC(=O)C(O)c1ccc(N)cc1; CCC(O)(OC)C(O)c1ccc(N)cc1; -28.7
allyl: C=CCC(O)C(=O)CC; C=CCC(O)C(O)(CC)OC; -36.0
trimethylsilyl: CCC(=O)C(O)[Si](C)(C)C; CCC(O)(OC)C(O)[Si](C)(C)C; -25.7
isopropenyl: C=C(C)C(O)C(=O)CC; C=C(C)C(O)C(O)(CC)OC; -22.8

**Bond dissociation enthalpy**

substituent: molecule; product; bond dissociation enthalpy (kJ/mol)
carbamoyl: NC(=O)c1ccc(CF)cc1; NC(=O)c1c[c]c(CF)cc1 + [H]; 471.7
trifluoromethyl: FCc1ccc(C(F)(F)F)cc1; FCc1[c]cc(C(F)(F)F)cc1 + [H]; 473.6
H: FCc1ccccc1; FCc1[c]cccc1 + [H]; 470.7
nitro: O=[N+]([O-])c1ccc(CF)cc1; O=[N+]([O-])c1c[c]c(CF)cc1 + [H]; 474.4
acetoxy: CC(=O)Oc1ccc(CF)cc1; CC(=O)Oc1c[c]c(CF)cc1 + [H]; 471.9
2-hydroxyethyl: OCCc1ccc(CF)cc1; OCCc1c[c]c(CF)cc1 + [H]; 470.7
tert-butyl: CC(C)(C)c1ccc(CF)cc1; CC(C)(C)c1c[c]c(CF)cc1 + [H]; 469.6

substituent: molecule; product; bond dissociation enthalpy (kJ/mol)
2-thienyl: COc1ccc(C(CC=O)Cc2cccs2)cc1; COc1ccc([CH]Cc2cccs2)cc1 + [CH2]C=O; 296.9
methoxy: COCC(CC=O)c1ccc(OC)cc1; COC[CH]c1ccc(OC)cc1 + [CH2]C=O; 300.2
hydroxy: COc1ccc(C(CO)CC=O)cc1; COc1ccc([CH]CO)cc1 + [CH2]C=O; 297.4
2-oxopropyl: COc1ccc(C(CC=O)CCC(C)=O)cc1; COc1ccc([CH]CCC(C)=O)cc1 + [CH2]C=O; 296.9
mercapto: COc1ccc(C(CS)CC=O)cc1; COc1ccc([CH]CS)cc1 + [CH2]C=O; 290.7
isopropenyl: C=C(C)CC(CC=O)c1ccc(OC)cc1; C=C(C)C[CH]c1ccc(OC)cc1 + [CH2]C=O; 291.2
H: COc1ccc(C(C)CC=O)cc1; C[CH]c1ccc(OC)cc1 + [CH2]C=O; 290.3
cyclobutyl: COc1ccc(C(CC=O)CC2CCC2)cc1; COc1ccc([CH]CC2CCC2)cc1 + [CH2]C=O; 298.4
methoxymethyl: COCCC(CC=O)c1ccc(OC)cc1; COCC[CH]c1ccc(OC)cc1 + [CH2]C=O; 296.0